A relaxed molecule: computed positions (Å); atoms in the order of the SMILES, hydrogens last

{"atoms": ["C", "C", "O", "C", "O", "C", "C", "P", "C", "C", "H", "H", "H", "H", "H", "H", "H", "H", "H", "H", "H", "H", "H"],
 "positions": [[-1.319, 3.554, -0.766], [-1.259, 2.358, -1.349], [-1.072, 1.144, -0.756], [-1.105, 1.119, 0.668], [0.013, 1.723, 1.231], [-1.3, -0.333, 1.042], [-0.38, -1.293, 0.911], [1.295, -1.021, 0.252], [1.059, -1.653, -1.453], [2.152, -2.448, 1.015], [-1.505, 4.412, -1.393], [-1.16, 3.707, 0.288], [-1.367, 2.234, -2.417], [-1.957, 1.712, 1.0], [0.786, 1.187, 0.999], [-2.287, -0.588, 1.408], [-0.651, -2.306, 1.195], [2.025, -1.692, -1.956], [0.41, -0.964, -1.99], [0.613, -2.649, -1.456], [1.616, -3.381, 0.834], [3.156, -2.53, 0.601], [2.239, -2.291, 2.089]]}

Bonds of each atom but hydrogen, with their lengths:
C1: C2 1.332, H11 1.079, H12 1.077
C2: C1 1.332, O3 1.364, H13 1.081
O3: C2 1.364, C4 1.425
C4: O3 1.425, O5 1.390, C6 1.512, H14 1.090
O5: C4 1.390, H15 0.969
C6: C4 1.512, C7 1.336, H16 1.083
C7: C6 1.336, P8 1.820, H17 1.086
P8: C7 1.820, C9 1.834, C10 1.831
C9: P8 1.834, H18 1.090, H19 1.088, H20 1.091
C10: P8 1.831, H21 1.091, H22 1.089, H23 1.089

Double bonds: C1=C2, C6=C7

SMILES: C=CO[C@H](O)/C=C\P(C)C